Calculated positions (Å), relaxed positions (Å), forces (kJ/mol/Å, ±0.9) and work on the way back, half of force times distance (kJ/mol), distorted molecules. Atoms in the order of the SMILES, hydrogens last

CC[C@@H](O)[C@H](O)C(F)(F)F

atom x y z x0 y0 z0 Fx Fy Fz work
C1 2.110 0.009 1.576 2.120 0.055 1.572 -135.5 283.3 70.5 5.7
C2 0.822 -0.560 1.065 0.835 -0.594 1.084 -84.1 -159.2 345.3 5.4
C3 0.091 0.254 0.096 0.130 0.243 0.034 100.7 -82.2 -300.5 11.7
O4 1.051 0.397 -1.060 1.007 0.347 -1.085 -208.9 157.9 -54.9 1.3
C5 -1.171 -0.445 -0.401 -1.179 -0.419 -0.417 -150.7 227.7 -41.0 3.9
O6 -0.960 -1.509 -1.185 -0.931 -1.509 -1.257 225.4 -129.0 -233.2 11.7
C7 -2.162 0.562 -1.144 -2.098 0.578 -1.111 276.1 164.7 246.8 14.2
F8 -1.519 1.197 -2.141 -1.502 1.160 -2.169 -27.2 -29.7 -58.5 1.1
F9 -3.272 0.078 -1.538 -3.213 0.008 -1.550 -119.6 -94.5 -86.1 0.3
F10 -2.461 1.578 -0.253 -2.445 1.560 -0.269 1.1 -61.5 -30.5 0.8
H11 2.724 0.193 0.757 2.813 0.205 0.747 140.2 9.1 -120.2 6.9
H12 2.597 -0.526 2.341 2.608 -0.565 2.320 40.9 -99.8 61.0 1.5
H13 1.923 1.036 2.017 1.916 1.027 2.024 11.7 -92.5 -36.5 0.2
H14 0.127 -0.724 2.001 0.146 -0.741 1.918 99.1 15.2 -170.3 7.9
H15 1.063 -1.549 0.689 1.040 -1.578 0.658 -42.3 -17.1 -34.4 1.3
H16 -0.164 1.204 0.432 -0.083 1.236 0.441 -24.2 163.3 79.5 2.0
H17 0.663 1.118 -1.673 0.695 1.052 -1.656 92.7 -171.6 148.1 8.4
H18 -1.761 -0.730 0.436 -1.735 -0.772 0.452 -39.1 -44.6 93.7 1.2
H19 -0.152 -1.298 -1.764 -0.121 -1.293 -1.736 -156.5 -39.5 120.9 -0.8

Sum of the work: 84.8 kJ/mol. Energy above the relaxed shape: 86.3 kJ/mol

C[S@@](=O)CNC(=O)Cc1ccccc1

atom x y z x0 y0 z0 Fx Fy Fz work
C1 2.133 0.661 0.527 2.131 0.692 0.525 -75.4 85.4 -84.0 1.5
S2 2.575 -0.672 1.566 2.582 -0.669 1.599 46.0 -84.4 -59.7 -1.0
O3 1.507 -0.766 2.567 1.507 -0.770 2.627 -80.2 -3.9 102.7 3.1
C4 2.155 -2.049 0.380 2.204 -2.029 0.439 191.3 -12.0 107.4 7.7
N5 0.759 -2.094 0.185 0.794 -2.088 0.208 61.2 -37.8 191.2 3.2
C6 0.244 -1.655 -0.942 0.264 -1.690 -0.988 95.6 30.1 -364.7 8.8
O7 0.935 -1.508 -1.978 0.943 -1.510 -1.982 -112.9 0.0 157.7 -0.8
C8 -1.229 -1.409 -0.943 -1.232 -1.442 -0.964 -50.1 -222.1 -91.1 4.7
C9 -1.474 -0.035 -0.569 -1.461 0.000 -0.582 57.7 435.4 -161.5 9.0
C10 -1.183 1.057 -1.552 -1.262 1.009 -1.526 -145.8 -254.4 384.8 16.9
C11 -1.331 2.341 -1.174 -1.379 2.344 -1.162 -80.7 50.2 66.9 2.4
C12 -1.763 2.696 0.126 -1.690 2.687 0.151 85.0 -27.9 74.4 4.2
C13 -1.937 1.759 1.142 -1.891 1.687 1.095 160.7 -225.9 -836.4 31.5
C14 -1.764 0.410 0.685 -1.777 0.351 0.729 -134.6 -168.1 335.4 13.2
H15 1.062 0.635 0.253 1.085 0.597 0.238 52.2 -37.6 -9.3 1.4
H16 2.792 0.718 -0.344 2.782 0.696 -0.348 -17.8 -8.9 6.5 0.2
H17 2.216 1.573 1.096 2.272 1.600 1.108 35.6 24.9 35.7 1.5
H18 2.743 -1.836 -0.515 2.724 -1.880 -0.505 -50.9 -29.2 -10.8 1.1
H19 2.583 -2.941 0.910 2.564 -2.928 0.936 -62.5 60.4 -55.7 0.3
H20 0.222 -1.979 1.042 0.221 -2.011 1.036 8.5 -7.0 -14.6 0.2
H21 -1.676 -2.124 -0.211 -1.721 -2.107 -0.253 -3.5 49.0 -67.1 1.9
H22 -1.522 -1.651 -2.013 -1.611 -1.647 -1.962 -6.4 30.9 137.4 3.9
H23 -1.054 0.753 -2.506 -0.998 0.741 -2.540 84.0 -57.7 -285.0 7.5
H24 -1.222 3.088 -1.920 -1.224 3.118 -1.901 16.9 69.3 -32.3 0.7
H25 -1.768 3.725 0.387 -1.776 3.726 0.435 -27.1 79.0 3.8 0.2
H26 -2.034 1.976 2.067 -2.128 1.945 2.117 -100.7 137.1 586.0 17.3
H27 -1.994 -0.408 1.474 -1.925 -0.422 1.472 53.8 125.3 -117.5 1.1

Sum of the work: 141.6 kJ/mol. Energy above the relaxed shape: 141.0 kJ/mol

C#C/C=C\OCC(=C)c1cccs1

atom x y z x0 y0 z0 Fx Fy Fz work
C1 -3.562 0.752 1.849 -3.562 0.752 1.849 2.0 3.1 -3.7 0.0
C2 -2.873 1.345 1.054 -2.873 1.345 1.054 -0.9 0.0 0.2 0.0
C3 -2.085 2.046 0.101 -2.085 2.046 0.101 -0.8 -1.3 1.2 0.0
C4 -0.745 2.014 0.085 -0.745 2.014 0.085 2.7 -0.6 0.8 0.0
O5 -0.040 1.336 1.014 -0.040 1.336 1.014 3.6 4.5 -4.2 0.0
C6 1.344 1.164 0.707 1.344 1.164 0.707 -7.5 -5.4 7.9 0.0
C7 1.579 0.317 -0.515 1.579 0.317 -0.515 -20.8 12.1 33.6 0.0
C8 2.289 0.821 -1.535 2.289 0.821 -1.535 -6.3 -16.1 0.4 0.0
C9 1.033 -1.039 -0.503 1.033 -1.039 -0.503 534.5 293.0 -587.9 0.0
C10 0.289 -1.758 0.160 0.165 -1.591 0.407 -670.9 781.6 1358.5 274.6
C11 -0.163 -2.941 0.113 -0.163 -2.941 0.113 -115.3 -684.6 -219.0 0.0
C12 0.458 -3.395 -1.013 0.458 -3.395 -1.013 31.5 -149.8 -130.1 0.0
S13 1.447 -2.191 -1.721 1.447 -2.191 -1.721 92.4 -90.5 -185.2 0.0
H14 -4.167 0.234 2.550 -4.167 0.234 2.550 -1.3 -1.9 2.6 0.0
H15 -2.585 2.636 -0.651 -2.585 2.636 -0.651 -0.3 0.7 -0.7 0.0
H16 -0.175 2.542 -0.670 -0.175 2.542 -0.670 -0.9 -0.3 0.3 0.0
H17 1.763 0.686 1.591 1.763 0.686 1.591 -1.8 0.5 -1.2 0.0
H18 1.817 2.138 0.573 1.817 2.138 0.573 1.8 0.8 -0.3 0.0
H19 2.506 0.244 -2.424 2.506 0.244 -2.424 -0.7 -0.5 0.2 0.0
H20 2.679 1.828 -1.489 2.679 1.828 -1.489 -2.2 -2.2 2.5 0.0
H21 -0.247 -1.035 1.235 -0.247 -1.035 1.235 141.7 -186.5 -272.1 0.0
H22 -0.835 -3.542 0.707 -0.835 -3.542 0.707 9.1 48.5 15.6 0.0
H23 0.393 -4.371 -1.463 0.393 -4.371 -1.463 10.4 -5.3 -19.3 0.0

Sum of the work: 274.6 kJ/mol. Energy above the relaxed shape: 309.3 kJ/mol

NC(=O)/C=C/[C@@H](C=O)Oc1ccccc1

atom x y z x0 y0 z0 Fx Fy Fz work
N1 1.119 1.761 -4.942 1.121 1.777 -4.959 -22.2 78.4 -165.5 2.0
C2 0.160 1.402 -4.077 0.157 1.403 -4.077 -27.0 -21.3 7.7 0.0
O3 -1.024 1.487 -4.334 -1.030 1.513 -4.319 -29.6 11.2 -5.3 0.2
C4 0.672 0.865 -2.814 0.681 0.849 -2.796 83.0 -61.1 156.3 2.3
C5 -0.170 0.480 -1.840 -0.174 0.463 -1.851 1.3 23.6 -75.2 0.2
C6 0.215 -0.119 -0.535 0.215 -0.145 -0.532 -62.7 -120.3 52.6 1.6
C7 1.492 0.435 -0.037 1.522 0.456 -0.042 13.3 149.1 88.0 1.5
O8 2.556 0.029 -0.389 2.603 0.051 -0.388 107.8 -45.5 -32.3 2.0
O9 -0.825 0.173 0.392 -0.835 0.153 0.366 -24.0 39.1 -73.6 0.7
C10 -0.800 -0.441 1.603 -0.794 -0.443 1.599 68.7 -38.4 -53.7 0.4
C11 -1.817 -0.112 2.466 -1.825 -0.082 2.466 -149.1 93.0 48.0 2.0
C12 -1.900 -0.658 3.742 -1.879 -0.627 3.736 180.3 -21.8 -114.2 1.9
C13 -0.896 -1.517 4.178 -0.908 -1.536 4.158 17.7 -57.9 -54.8 1.0
C14 0.112 -1.892 3.276 0.113 -1.887 3.291 -75.7 88.8 -23.4 0.0
C15 0.177 -1.351 1.967 0.181 -1.348 2.004 20.7 -61.8 138.6 2.5
H16 0.826 2.197 -5.815 0.836 2.178 -5.833 7.9 -31.3 52.4 -0.1
H17 2.091 1.754 -4.761 2.095 1.708 -4.740 53.1 -12.7 42.2 0.8
H18 1.771 0.763 -2.650 1.751 0.763 -2.663 -91.0 15.2 -27.8 1.1
H19 -1.237 0.562 -1.998 -1.238 0.568 -2.028 -5.2 7.6 -7.9 0.1
H20 0.345 -1.226 -0.628 0.340 -1.226 -0.648 -17.8 62.6 -10.5 0.1
H21 1.409 1.323 0.658 1.403 1.325 0.627 -11.0 -57.7 -38.2 0.6
H22 -2.561 0.635 2.131 -2.568 0.624 2.121 49.7 -58.2 17.2 0.1
H23 -2.630 -0.367 4.415 -2.681 -0.345 4.402 -143.3 53.0 92.7 3.6
H24 -0.953 -1.946 5.177 -0.951 -1.959 5.151 18.6 9.1 -23.9 0.3
H25 0.861 -2.570 3.598 0.873 -2.589 3.603 57.5 -49.5 13.4 0.8
H26 1.014 -1.640 1.344 0.991 -1.643 1.354 -21.1 6.4 -2.8 0.2

Sum of the work: 26.1 kJ/mol. Energy above the relaxed shape: 26.0 kJ/mol

CC(=O)C/C=C/c1cccc(C#N)c1

atom x y z x0 y0 z0 Fx Fy Fz work
C1 4.861 0.403 -0.175 4.861 0.403 -0.175 1.4 2.6 3.3 0.0
C2 3.450 0.855 0.096 3.450 0.855 0.096 -1.9 3.8 -16.2 0.0
O3 3.087 1.992 -0.105 3.087 1.992 -0.105 1.8 -0.6 1.7 0.0
C4 2.508 -0.200 0.653 2.508 -0.200 0.653 -157.5 77.8 -536.8 0.0
C5 1.074 0.206 0.588 1.074 0.206 0.588 -3.8 -0.6 -9.3 0.0
C6 0.113 -0.567 0.075 0.113 -0.567 0.075 0.1 1.3 0.8 0.0
C7 -1.308 -0.215 -0.029 -1.308 -0.215 -0.029 -0.5 -1.3 1.0 0.0
C8 -1.783 1.088 0.164 -1.783 1.088 0.164 0.7 1.1 -1.0 0.0
C9 -3.135 1.377 0.061 -3.135 1.377 0.061 -1.1 -2.0 -0.6 0.0
C10 -4.050 0.375 -0.243 -4.050 0.375 -0.243 -2.6 2.8 0.5 0.0
C11 -3.587 -0.923 -0.447 -3.587 -0.923 -0.447 -1.6 0.1 -0.5 0.0
C12 -4.512 -1.971 -0.773 -4.512 -1.971 -0.773 -2.0 -2.3 -0.4 0.0
N13 -5.256 -2.818 -1.036 -5.256 -2.818 -1.036 1.6 2.0 0.7 0.0
C14 -2.227 -1.215 -0.342 -2.227 -1.215 -0.342 2.3 -0.1 -0.4 0.0
H15 5.494 1.263 -0.373 5.494 1.263 -0.373 -0.4 -1.3 0.1 0.0
H16 5.250 -0.168 0.668 5.250 -0.168 0.668 -0.4 0.2 -1.1 0.0
H17 4.863 -0.257 -1.043 4.863 -0.257 -1.043 -0.7 -0.5 0.2 0.0
H18 2.678 -1.148 0.139 2.678 -1.148 0.139 -2.5 2.6 -10.0 0.0
H19 2.782 -0.337 1.567 2.821 -0.356 1.692 166.3 -85.9 567.1 39.5
H20 0.845 1.191 0.973 0.845 1.191 0.973 -0.6 0.0 0.4 0.0
H21 0.378 -1.554 -0.294 0.378 -1.554 -0.294 -0.3 1.6 -0.6 0.0
H22 -1.086 1.887 0.376 -1.086 1.887 0.376 -0.5 -1.1 0.2 0.0
H23 -3.480 2.390 0.209 -3.480 2.390 0.209 -0.2 0.2 0.0 0.0
H24 -5.105 0.592 -0.331 -5.105 0.592 -0.331 2.5 -0.8 0.5 0.0
H25 -1.889 -2.229 -0.506 -1.889 -2.229 -0.506 0.2 0.5 0.3 0.0

Sum of the work: 39.5 kJ/mol. Energy above the relaxed shape: 34.5 kJ/mol